Acidities (calculated, isolated molecules, 298.15 K, from a machine-learned potential, ±2 kJ/mol)

**CS(=O)(=O)OC=CC#N**

| ion formed | atom | deprotonation enthalpy (kJ/mol) |
| --- | --- | --- |
| [CH2-]S(=O)(=O)OC=CC#N | C | 1428.5 |

**CC(=O)OCC=NCC(N)=O**

| ion formed | atom | deprotonation enthalpy (kJ/mol) |
| --- | --- | --- |
| CC(=O)OCC=N[CH-]C(N)=O | C | 1476.3 |
| [CH2-]C(=O)OCC=NCC(N)=O | C | 1487.9 |
| CC(=O)OCC=NCC([NH-])=O | N | 1495.7 |

**C#CCc1cccc([Si](C)(C)C)c1**

| ion formed | atom | deprotonation enthalpy (kJ/mol) |
| --- | --- | --- |
| [C-]#CCc1cccc([Si](C)(C)C)c1 | C | 1569.1 |

**O=C(Nc1cncnc1)c1cccc2c1NCCC2**

| ion formed | atom | deprotonation enthalpy (kJ/mol) |
| --- | --- | --- |
| O=C([N-]c1cncnc1)c1cccc2c1NCCC2 | N | 1393.8 |
| O=C(Nc1cncnc1)c1cccc2c1[N-]CCC2 | N | 1411.8 |

**C=COCC(=C)S(C)(=O)=O**

| ion formed | atom | deprotonation enthalpy (kJ/mol) |
| --- | --- | --- |
| C=COCC(=C)S([CH2-])(=O)=O | C | 1510.6 |

**C=C(C)C(Cl)CS(C)(=O)=O**

| ion formed | atom | deprotonation enthalpy (kJ/mol) |
| --- | --- | --- |
| C=C(C)C(Cl)CS([CH2-])(=O)=O | C | 1502.6 |